**Conformers of OCC[C@H]1[C@@H](C(F)(F)F)CC[C@]23CNCC[C@H]2NC[C@@H]13 (computed, gas phase, atoms numbered as in the SMILES, hydrogens last, ±0.1 kcal/mol)**

conformer: shape, ΔE (kcal/mol)
- 1: H21-O1-C2-C3 -171°; O1-C2-C3-C4 64°; C2-C3-C4-C5 103°; C4-C5-C6-F7 -50°, 0.00
- 2: H21-O1-C2-C3 66°; O1-C2-C3-C4 60°; C2-C3-C4-C5 103°; C4-C5-C6-F7 -170°, 0.57
- 3: H21-O1-C2-C3 70°; O1-C2-C3-C4 179°; C2-C3-C4-C5 103°; C4-C5-C6-F7 70°, 0.78
- 4: H21-O1-C2-C3 175°; O1-C2-C3-C4 177°; C2-C3-C4-C5 102°; C4-C5-C6-F7 -169°, 1.43
- 5: H21-O1-C2-C3 -66°; O1-C2-C3-C4 -48°; C2-C3-C4-C5 -175°; C4-C5-C6-F7 -163°, 1.87